Heats of reaction (calculated, isolated molecules, 298.15 K, from a machine-learned potential, ±0.5 kcal/mol)

reaction,type,ΔH (kcal/mol)
C=CCC=NCN + C = C=CCC + C=NCN,exchange of groups with methane,7.9
C=CCC=NCN + Cl = CC(Cl)CC=NCN,addition of hydrogen chloride to the C=C bond,-17.5
C=CCC=NCO + Br = OCN=CCCCBr,addition of hydrogen bromide to the C=C bond,-18.2
C=CCC=NCO + Cl = CC(Cl)CC=NCO,addition of hydrogen chloride to the C=C bond,-18.0
C=CCCN=C + [H][H] = C=NCCCC,hydrogenation of the C=C bond,-30.3
C=CCCN=C + Br = C=NCCC(C)Br,addition of hydrogen bromide to the C=C bond,-21.0
C=NCC + C = C=NC + CC,exchange of groups with methane,4.2
C=NCC + [H][H] = CCNC,hydrogenation of the C=N bond,-23.2
C=NCC(=C)C + C = C=C(C)C + C=NC,exchange of groups with methane,3.0
C=NCC(=C)C + BrBr = C=NCC(C)(Br)CBr,addition of bromine to the C=C bond,-30.6
C=NCC(=O)O + C = C=NCC + O=CO,exchange of groups with methane,7.1
C=NCC(=O)O + C = C=NC + CC(=O)O,exchange of groups with methane,1.2
C=NCC(C)(C)C + ClCl = C=NCC(C)(C)CCl + Cl,chlorination of a saturated carbon,-29.6
C=NCC(C)(C)C + [H][H] = CNCC(C)(C)C,hydrogenation of the C=N bond,-22.5
C=NCC(F)(F)F + C = C=NCC + FC(F)F,exchange of groups with methane,6.6
C=NCC(F)(F)F + C = C=NC + CC(F)(F)F,exchange of groups with methane,-0.2
C=NCC(F)F + C = C=NCC + FCF,exchange of groups with methane,8.0
C=NCC(F)F + C = C=NC + CC(F)F,exchange of groups with methane,2.0
C=NCC1CC1 + [H][H] = CNCC1CC1,hydrogenation of the C=N bond,-23.7
C=NCC1CC1 + C = C=NC + CC1CC1,exchange of groups with methane,4.2
C=NCC1CCC1 + ClCl = C=NC(Cl)C1CCC1 + Cl,chlorination of a saturated carbon,-33.2
C=NCC1CCC1 + ClCl = C=NCC1CC(Cl)C1 + Cl,chlorination of a saturated carbon,-32.4
C=NCCC + C = C=NCC + CC,exchange of groups with methane,2.8
C=NCCC + C = C=NC + CCC,exchange of groups with methane,4.4